**Computed conformers (isolated molecules, atoms numbered as in the SMILES, hydrogens last, ±0.1 kcal/mol)**

C=C[C@H](C)c1ncc(C(C)=O)cc1[C@H](NC)[C@@](O)(CN)S(C)(=O)=O:

conformer: shape | ΔE (kcal/mol)
1: C1-C2-C3-C4 3°; C2-C3-C5-N6 -154°; C7-C8-C9-C10 -179°; C12-C13-C14-N15 59°; C13-C14-N15-C16 62°; hydrogen bond O18-H···N20 1.85 Å; hydrogen bond N20-H···O24 2.27 Å | 0.00
2: C1-C2-C3-C4 -119°; C2-C3-C5-N6 67°; C7-C8-C9-C10 6°; C12-C13-C14-N15 -129°; C13-C14-N15-C16 71°; hydrogen bond O18-H···N20 1.89 Å; hydrogen bond N20-H···O24 2.21 Å | 0.58
3: C1-C2-C3-C4 11°; C2-C3-C5-N6 68°; C7-C8-C9-C10 1°; C12-C13-C14-N15 62°; C13-C14-N15-C16 59° | 2.64
4: C1-C2-C3-C4 125°; C2-C3-C5-N6 82°; C7-C8-C9-C10 173°; C12-C13-C14-N15 -135°; C13-C14-N15-C16 115°; hydrogen bond O18-H···N15 2.13 Å | 4.30
5: C1-C2-C3-C4 -8°; C2-C3-C5-N6 27°; C7-C8-C9-C10 1°; C12-C13-C14-N15 67°; C13-C14-N15-C16 -66°; hydrogen bond N15-H···N20 2.30 Å; hydrogen bond N20-H···O23 2.22 Å | 5.99

C=C[C@H](C)c1ncc(C(C)=O)cc1[C@@H](NC)[C@@](O)(CN)S(C)(=O)=O:

1: C1-C2-C3-C4 -114°; C2-C3-C5-N6 94°; C7-C8-C9-C10 0°; C12-C13-C14-N15 -46°; C13-C14-N15-C16 -61°; hydrogen bond O18-H···N20 2.27 Å; hydrogen bond N20-H···O23 2.19 Å | 0.00
2: C1-C2-C3-C4 -114°; C2-C3-C5-N6 91°; C7-C8-C9-C10 -4°; C12-C13-C14-N15 -37°; C13-C14-N15-C16 -82°; hydrogen bond O18-H···N20 1.94 Å | 1.31
3: C1-C2-C3-C4 -115°; C2-C3-C5-N6 81°; C7-C8-C9-C10 -1°; C12-C13-C14-N15 -41°; C13-C14-N15-C16 -70°; hydrogen bond N15-H···O18 2.21 Å; hydrogen bond O18-H···O24 2.27 Å | 1.33
4: C1-C2-C3-C4 -116°; C2-C3-C5-N6 58°; C7-C8-C9-C10 1°; C12-C13-C14-N15 124°; C13-C14-N15-C16 -75°; hydrogen bond O18-H···O24 2.25 Å; hydrogen bond N20-H···O24 2.24 Å | 5.39
5: C1-C2-C3-C4 -105°; C2-C3-C5-N6 56°; C7-C8-C9-C10 -2°; C12-C13-C14-N15 135°; C13-C14-N15-C16 -70°; hydrogen bond N15-H···O18 2.16 Å; hydrogen bond O18-H···O24 1.95 Å | 5.49

C=C[C@H](C=O)N[C@H]1c2cncnc2[C@H](Cl)O[C@@H]1C#N:

1: C1-C2-C3-C4 -116°; C2-C3-C4-O5 -135°; C2-C3-N6-C7 -73°; C3-N6-C7-C8 162° | 0.00
2: C1-C2-C3-C4 -108°; C2-C3-C4-O5 -129°; C2-C3-N6-C7 -105°; C3-N6-C7-C8 -56°; hydrogen bond N6-H···O5 2.11 Å | 1.34
3: C1-C2-C3-C4 -117°; C2-C3-C4-O5 131°; C2-C3-N6-C7 -171°; C3-N6-C7-C8 61° | 1.43
4: C1-C2-C3-C4 -109°; C2-C3-C4-O5 -121°; C2-C3-N6-C7 -174°; C3-N6-C7-C8 114° | 2.68
5: C1-C2-C3-C4 -99°; C2-C3-C4-O5 -114°; C2-C3-N6-C7 -145°; C3-N6-C7-C8 173° | 2.90

C=C[C@H](C=O)N[C@H]1c2cncnc2[C@@H](Cl)O[C@H]1C#N:

1: C1-C2-C3-C4 -109°; C2-C3-C4-O5 -131°; C2-C3-N6-C7 -72°; C3-N6-C7-C8 177° | 0.00
2: C1-C2-C3-C4 133°; C2-C3-C4-O5 -126°; C2-C3-N6-C7 -162°; C3-N6-C7-C8 141° | 1.70
3: C1-C2-C3-C4 -111°; C2-C3-C4-O5 106°; C2-C3-N6-C7 -57°; C3-N6-C7-C8 175° | 1.70
4: C1-C2-C3-C4 -108°; C2-C3-C4-O5 -123°; C2-C3-N6-C7 -172°; C3-N6-C7-C8 98° | 2.04
5: C1-C2-C3-C4 97°; C2-C3-C4-O5 94°; C2-C3-N6-C7 -71°; C3-N6-C7-C8 170° | 2.15

C=C[C@H](C=O)N[C@H]1c2cncnc2[C@@H](Cl)O[C@@H]1C#N:

1: C1-C2-C3-C4 -106°; C2-C3-C4-O5 -133°; C2-C3-N6-C7 -98°; C3-N6-C7-C8 -50°; hydrogen bond N6-H···O5 2.12 Å | 0.00
2: C1-C2-C3-C4 -118°; C2-C3-C4-O5 -109°; C2-C3-N6-C7 -41°; C3-N6-C7-C8 142° | 0.88
3: C1-C2-C3-C4 -111°; C2-C3-C4-O5 -112°; C2-C3-N6-C7 -57°; C3-N6-C7-C8 -59° | 1.30

C=C[C@](CC(N)=O)(c1c(C#N)[nH]c(SC)c1NC(C)=O)S(C)(=O)=O:

1: C1-C2-C3-C4 -167°; C2-C3-C4-C5 -59°; C3-C4-C5-N6 -94°; C4-C5-N6-H30 -179°; C2-C3-C8-C9 0°; hydrogen bond N6-H···O20 1.95 Å; hydrogen bond N17-H···O24 1.98 Å | 0.00
2: C1-C2-C3-C4 -10°; C2-C3-C4-C5 -62°; C3-C4-C5-N6 -75°; C4-C5-N6-H30 -173°; C2-C3-C8-C9 5°; hydrogen bond N6-H···O20 1.98 Å; hydrogen bond N17-H···O23 1.92 Å | 1.73
3: C1-C2-C3-C4 17°; C2-C3-C4-C5 -89°; C3-C4-C5-N6 22°; C4-C5-N6-H30 -21°; C2-C3-C8-C9 -14°; hydrogen bond N17-H···O24 2.20 Å | 4.19
4: C1-C2-C3-C4 87°; C2-C3-C4-C5 62°; C3-C4-C5-N6 -77°; C4-C5-N6-H30 173°; C2-C3-C8-C9 132°; hydrogen bond N17-H···O24 2.00 Å | 4.94
5: C1-C2-C3-C4 164°; C2-C3-C4-C5 60°; C3-C4-C5-N6 110°; C4-C5-N6-H30 -21°; C2-C3-C8-C9 46°; hydrogen bond N17-H···O24 2.11 Å | 5.86